## Geometry, calculated (isolated molecules, Å, at the energy minimum)

21
C4H10N4O3
O -0.17 -0.70 1.27
N -1.18 -1.43 -0.71
C -0.34 0.82 -0.55
H 1.84 -0.30 1.46
H -0.03 1.85 2.01
N 0.78 1.46 1.55
N -1.09 -2.82 -0.40
C 0.73 1.70 0.12
C -0.15 -0.63 -0.15
H -1.34 1.16 -0.30
H 0.83 -0.10 2.91
H 1.70 1.45 -0.31
H 0.81 -0.99 -0.52
O 0.80 0.53 -2.55
H -0.48 -3.25 -1.08
H 0.53 2.75 -0.07
O -1.13 1.52 -2.62
H -0.68 -2.94 0.52
N -0.22 0.96 -2.03
C 0.88 0.07 1.84
H -2.09 -1.11 -0.39
SMILES: NN[C@@H]1OCNC[C@H]1[N+](=O)[O-]

26
C8H15NOSi
O -2.90 -0.85 2.38
H -2.20 1.48 2.05
H 2.51 -1.39 -1.87
H 2.57 2.23 0.27
Si 1.27 0.28 -0.50
H -2.40 -0.28 -1.65
H 1.45 2.70 -1.01
H -0.22 -0.14 -2.53
C -2.46 -0.98 1.26
C 2.64 -0.33 -1.62
H 1.11 -1.79 0.87
C 1.56 2.08 -0.11
C 1.29 -0.73 1.08
H 0.53 -0.39 1.79
C -1.95 0.18 0.43
N -2.39 -2.19 0.63
C -1.57 -0.04 -0.98
H 2.26 -0.65 1.56
H 0.85 2.44 0.64
C -1.89 1.38 1.02
H -2.61 -3.00 1.18
C -0.32 0.02 -1.46
H -1.56 2.25 0.47
H 3.61 -0.22 -1.15
H 2.66 0.23 -2.56
H -1.84 -2.30 -0.20
SMILES: C=C(/C=C\[Si](C)(C)C)C(N)=O

31
C12H16FNO
H 4.30 -3.58 1.83
H -1.67 0.25 1.13
C 3.49 -3.05 1.37
N 0.25 0.25 -0.76
C -0.81 0.99 -1.40
O -0.79 -1.76 -0.89
H -3.36 1.78 -1.84
C -0.89 2.78 0.36
H -3.05 1.34 1.22
H -2.30 3.19 -1.96
C 1.36 -1.72 0.13
H 4.02 -1.12 2.14
H -1.53 3.35 1.03
H -3.00 0.06 -0.01
C 3.33 -1.67 1.52
C 2.56 -3.73 0.59
H -0.39 3.48 -0.31
H 1.12 0.71 -0.55
H -3.44 3.05 -0.62
C 1.50 -3.10 -0.02
C 2.27 -1.01 0.91
C -1.71 1.76 -0.43
F 2.71 -5.05 0.44
C -2.76 2.49 -1.26
H 2.15 0.05 1.08
H -1.40 0.27 -1.96
H -0.36 1.69 -2.10
C -2.40 0.79 0.53
H -0.14 2.28 0.98
C 0.18 -1.09 -0.55
H 0.78 -3.66 -0.61
SMILES: CC(C)(C)CNC(=O)c1cccc(F)c1